**Calculated tautomeric equilibria (isolated molecules, 298.15 K, from a machine-learned potential, ±1.5 kJ/mol)**

tautomer A,tautomer B,ΔH (A to B) (kJ/mol),ΔG (A to B) (kJ/mol)
N=C(CCl)CC(N)=O,NC(O)=CC(N)=CCl,80.1,82.1
N=C(CCl)CC(N)=O,NC(=O)C=C(N)CCl,-21.9,-21.9
N=C(CCl)CC(N)=O,NC(=O)CC(N)=CCl,1.1,0.2
N=C(CCl)CC(N)=O,N=C(O)C=C(N)CCl,37.1,38.6
CSC(O)CC(C)=O,C=C(O)CC(O)SC,49.5,52.1
CSC(O)CC(C)=O,CSC(O)C=C(C)O,32.7,34.2